Relaxed molecules: computed positions (Å); atoms in the order of the SMILES, hydrogens last

Nc1ccc([C@@H]2C[C@@H]2[N+](=O)[O-])cc1

atom,x (Å),y (Å),z (Å)
N1,2.516,0.755,2.910
C2,1.756,0.466,1.777
C3,1.383,-0.850,1.490
C4,0.666,-1.141,0.340
C5,0.303,-0.135,-0.557
C6,-0.466,-0.482,-1.783
C7,-1.509,0.430,-2.350
C8,-1.937,-0.846,-1.703
N9,-2.563,-0.783,-0.382
O10,-2.551,0.276,0.224
O11,-3.032,-1.832,0.039
C12,0.686,1.171,-0.272
C13,1.404,1.472,0.877
H14,2.391,0.104,3.668
H15,2.435,1.705,3.230
H16,1.651,-1.643,2.176
H17,0.371,-2.164,0.142
H18,0.061,-1.099,-2.500
H19,-1.731,1.322,-1.785
H20,-1.625,0.496,-3.420
H21,-2.312,-1.686,-2.259
H22,0.414,1.969,-0.950
H23,1.689,2.495,1.083

OB(O)C1=NNCC1

atom,x (Å),y (Å),z (Å)
O1,2.512,-1.213,0.704
B2,1.411,-0.534,1.121
O3,1.303,-0.126,2.414
C4,0.255,-0.204,0.130
N5,0.373,-0.591,-1.098
N6,-0.787,-0.284,-1.792
C7,-1.486,0.784,-1.062
C8,-1.075,0.471,0.375
H9,2.430,-1.435,-0.227
H10,2.068,-0.384,2.933
H11,-0.569,-0.096,-2.758
H12,-2.556,0.730,-1.237
H13,-1.117,1.771,-1.360
H14,-1.002,1.346,1.014
H15,-1.763,-0.236,0.842

OB(O)CC#CC(F)F

atom,x (Å),y (Å),z (Å)
O1,1.647,1.315,0.356
B2,1.633,0.742,-0.874
O3,2.627,1.019,-1.755
C4,0.497,-0.260,-1.357
C5,-0.500,-0.505,-0.328
C6,-1.274,-0.629,0.590
C7,-2.218,-0.852,1.678
F8,-1.767,-0.264,2.818
F9,-3.421,-0.294,1.391
H10,0.899,1.054,0.898
H11,3.273,1.628,-1.389
H12,0.020,0.150,-2.250
H13,0.960,-1.199,-1.665
H14,-2.378,-1.907,1.888

c1ccc(Oc2ccc(-c3ccccc3)o2)cc1

atom,x (Å),y (Å),z (Å)
C1,2.531,-0.907,-3.971
C2,2.492,-0.117,-2.829
C3,1.917,-0.593,-1.653
C4,1.385,-1.874,-1.643
O5,0.817,-2.447,-0.515
C6,0.618,-1.652,0.547
C7,1.183,-1.630,1.775
C8,0.494,-0.599,2.490
C9,-0.430,-0.075,1.638
C10,-1.411,0.993,1.755
C11,-2.184,1.380,0.657
C12,-3.110,2.408,0.780
C13,-3.279,3.062,1.995
C14,-2.512,2.679,3.092
C15,-1.587,1.653,2.975
O16,-0.364,-0.726,0.434
C17,1.413,-2.678,-2.774
C18,1.990,-2.189,-3.938
H19,2.979,-0.529,-4.879
H20,2.907,0.880,-2.845
H21,1.886,0.023,-0.767
H22,1.982,-2.264,2.116
H23,0.672,-0.288,3.504
H24,-2.054,0.874,-0.288
H25,-3.701,2.699,-0.077
H26,-4.000,3.861,2.088
H27,-2.639,3.179,4.042
H28,-1.000,1.359,3.834
H29,0.987,-3.669,-2.726
H30,2.015,-2.812,-4.820

CO/C(CCF)=N/CC(C)C

atom,x (Å),y (Å),z (Å)
C1,1.353,2.729,-1.246
O2,0.638,2.679,-0.014
C3,-0.120,1.571,0.174
C4,-0.750,1.634,1.539
C5,0.234,1.278,2.632
F6,0.610,-0.054,2.505
N7,-0.201,0.686,-0.722
C8,-0.978,-0.521,-0.505
C9,-0.287,-1.723,-1.140
C10,1.070,-1.970,-0.499
C11,-1.180,-2.951,-1.018
H12,1.907,3.661,-1.221
H13,2.028,1.879,-1.330
H14,0.666,2.710,-2.089
H15,-1.083,2.659,1.707
H16,-1.615,0.980,1.599
H17,-0.215,1.398,3.617
H18,1.135,1.884,2.562
H19,-1.136,-0.742,0.556
H20,-1.957,-0.388,-0.972
H21,-0.140,-1.492,-2.198
H22,1.569,-2.823,-0.959
H23,0.954,-2.178,0.567
H24,1.714,-1.098,-0.599
H25,-0.717,-3.818,-1.490
H26,-1.349,-3.198,0.033
H27,-2.150,-2.788,-1.487

COCc1cc(OC(C)=O)[nH]n1

atom,x (Å),y (Å),z (Å)
C1,2.033,-1.577,-2.649
O2,2.464,-2.047,-1.388
C3,2.722,-0.985,-0.490
C4,1.482,-0.257,-0.083
C5,0.345,-0.781,0.568
C6,-0.486,0.303,0.686
O7,-1.725,0.300,1.265
C8,-2.478,1.428,1.333
C9,-3.771,1.136,2.024
O10,-2.133,2.492,0.894
N11,0.135,1.370,0.139
N12,1.349,1.039,-0.345
H13,1.103,-1.007,-2.569
H14,2.794,-0.941,-3.108
H15,1.868,-2.450,-3.273
H16,3.195,-1.443,0.376
H17,3.415,-0.261,-0.930
H18,0.157,-1.786,0.895
H19,-3.570,0.763,3.026
H20,-4.364,2.041,2.071
H21,-4.307,0.359,1.483
H22,-0.228,2.303,0.075

C=C/C=C\c1ccccc1

atom,x (Å),y (Å),z (Å)
C1,-3.375,-0.094,-1.559
C2,-2.189,0.051,-0.953
C3,-2.065,0.427,0.446
C4,-0.927,0.515,1.159
C5,0.431,0.169,0.715
C6,1.504,0.974,1.111
C7,2.801,0.682,0.713
C8,3.055,-0.435,-0.077
C9,2.000,-1.260,-0.454
C10,0.702,-0.965,-0.059
H11,-4.300,0.036,-1.014
H12,-3.444,-0.348,-2.607
H13,-1.280,-0.083,-1.524
H14,-2.989,0.704,0.940
H15,-1.000,0.903,2.169
H16,1.312,1.842,1.729
H17,3.616,1.323,1.022
H18,4.064,-0.667,-0.383
H19,2.192,-2.144,-1.046
H20,-0.107,-1.630,-0.327

C[S@@](=O)C=C=CC1CC1

atom,x (Å),y (Å),z (Å)
C1,-1.035,2.668,0.876
S2,-1.116,1.203,1.919
O3,-1.934,0.210,1.191
C4,0.610,0.751,1.693
C5,0.871,-0.412,1.168
C6,0.939,-1.591,0.603
C7,0.884,-1.814,-0.862
C8,-0.451,-1.609,-1.547
C9,0.681,-0.660,-1.796
H10,-0.767,2.352,-0.129
H11,-0.299,3.362,1.281
H12,-2.024,3.120,0.886
H13,1.347,1.461,2.045
H14,0.988,-2.465,1.242
H15,1.486,-2.637,-1.220
H16,-1.254,-1.260,-0.914
H17,-0.722,-2.299,-2.332
H18,1.184,-0.700,-2.750
H19,0.615,0.323,-1.353